Electron affinities of radicals (computed, isolated molecules, 298.15 K, from a machine-learned potential, ±0.02 eV)

radical: anion | electron affinity (eV)
- CC=C(C)[O]: CC=C(C)[O-] | 1.574
- C=CCC(C#CC)=N[O]: C=CCC(C#CC)=N[O-] | 1.954
- [CH2]C(=O)NCSCCN: [CH2-]C(=O)NCSCCN | 2.029
- CS(=O)(=O)C[CH]C(=O)O: CS(=O)(=O)C[CH-]C(=O)O | 2.625
- CS(=O)(=O)[CH]CC(=O)O: CS(=O)(=O)[CH-]CC(=O)O | 2.724
- NC(=O)C1([O])CCC1F: NC(=O)C1([O-])CCC1F | 2.791
- [CH2]S(=O)(=O)CCC(=O)O: [CH2-]S(=O)(=O)CCC(=O)O | 2.906
- CC(=O)[N]CSCCN: CC(=O)[N-]CSCCN | 3.116
- [NH]C(=O)C1(O)CCC1F: [NH-]C(=O)C1(O)CCC1F | 3.441
- CS(=O)(=O)CCC([O])=O: CS(=O)(=O)CCC(=O)[O-] | 4.101